## Electron affinities of radicals, computed (gas phase, 298.15 K, machine-learned potential, ±0.02 eV)

radical,anion,electron affinity (eV)
NCC=NC(=O)[CH]CF,NCC=NC(=O)[CH-]CF,2.484